# Conformers, calculated (gas phase, atoms numbered as in the SMILES, hydrogens last, from a machine-learned potential, ±0.1 kcal/mol)

## COC(=O)[C@H](O)[C@@H](O)Cc1ccc(C#N)cc1

| conformer | shape | relative energy (kcal/mol) |
| --- | --- | --- |
| 1 | C1-O2-C3-O4 2°; O2-C3-C5-O6 179°; C3-C5-O6-H22 8°; C3-C5-C7-O8 56°; C5-C7-O8-H24 55°; hydrogen bond O6-H···O4 2.03 Å | 0.00 |
| 2 | C1-O2-C3-O4 5°; O2-C3-C5-O6 -149°; C3-C5-O6-H22 -27°; C3-C5-C7-O8 173°; C5-C7-O8-H24 -45°; hydrogen bond O6-H···O4 2.15 Å; hydrogen bond O8-H···O6 2.15 Å | 2.24 |
| 3 | C1-O2-C3-O4 1°; O2-C3-C5-O6 -163°; C3-C5-O6-H22 -17°; C3-C5-C7-O8 165°; C5-C7-O8-H24 -44°; hydrogen bond O6-H···O4 2.05 Å; hydrogen bond O8-H···O6 2.09 Å | 2.28 |
| 4 | C1-O2-C3-O4 -2°; O2-C3-C5-O6 -20°; C3-C5-O6-H22 38°; C3-C5-C7-O8 -56°; C5-C7-O8-H24 44°; hydrogen bond O8-H···O4 1.94 Å | 2.37 |
| 5 | C1-O2-C3-O4 -1°; O2-C3-C5-O6 -107°; C3-C5-O6-H22 -79°; C3-C5-C7-O8 67°; C5-C7-O8-H24 -56°; hydrogen bond O6-H···O8 2.26 Å; hydrogen bond O8-H···O4 2.01 Å | 2.37 |

## CC(=O)N[C@]1(CS[C@H]2C[C@H]3CCCN(CO)[C@@H]3O2)CCN1

| conformer | shape | relative energy (kcal/mol) |
| --- | --- | --- |
| 1 | C1-C2-N4-C5 175°; C2-N4-C5-C6 70°; N4-C5-C6-S7 64°; C5-C6-S7-C8 108°; C6-S7-C8-C9 175°; C9 on C10 equatorial; C15 on N14 equatorial; O18 on C17 equatorial; hydrogen bond N21-H···O18 2.13 Å | 0.00 |
| 2 | C1-C2-N4-C5 180°; C2-N4-C5-C6 69°; N4-C5-C6-S7 58°; C5-C6-S7-C8 101°; C6-S7-C8-C9 -177°; hydrogen bond O16-H···N21 2.05 Å; hydrogen bond N21-H···O18 1.94 Å | 1.48 |
| 3 | C1-C2-N4-C5 175°; C2-N4-C5-C6 69°; N4-C5-C6-S7 62°; C5-C6-S7-C8 107°; C6-S7-C8-C9 175°; C9 on C10 equatorial; C15 on N14 axial; O18 on C17 equatorial; hydrogen bond N21-H···O18 2.10 Å | 3.89 |
| 4 | C1-C2-N4-C5 170°; C2-N4-C5-C6 73°; N4-C5-C6-S7 -172°; C5-C6-S7-C8 98°; C6-S7-C8-C9 80°; C9 on C10 equatorial; C15 on N14 equatorial; O18 on C17 equatorial; hydrogen bond O16-H···O18 2.02 Å | 5.73 |
| 5 | C1-C2-N4-C5 -168°; C2-N4-C5-C6 -73°; N4-C5-C6-S7 170°; C5-C6-S7-C8 105°; C6-S7-C8-C9 171°; C9 on C10 equatorial; C15 on N14 axial; O18 on C17 equatorial | 7.72 |

## COc1c([C@H](CO)OC(F)(F)F)ncc2nccnc12

| conformer | shape | relative energy (kcal/mol) |
| --- | --- | --- |
| 1 | C1-O2-C3-C4 -117°; C3-C4-C5-C6 -176°; C4-C5-C6-O7 62°; C5-C6-O7-H27 -73°; C4-C5-O8-C9 -146°; hydrogen bond O7-H···N13 2.14 Å | 0.00 |
| 2 | C1-O2-C3-C4 -130°; C3-C4-C5-C6 -127°; C4-C5-C6-O7 176°; C5-C6-O7-H27 63°; C4-C5-O8-C9 -91° | 0.37 |
| 3 | C1-O2-C3-C4 -133°; C3-C4-C5-C6 -131°; C4-C5-C6-O7 -66°; C5-C6-O7-H27 43°; C4-C5-O8-C9 -86°; hydrogen bond O7-H···N13 1.99 Å | 0.58 |
| 4 | C1-O2-C3-C4 108°; C3-C4-C5-C6 -119°; C4-C5-C6-O7 63°; C5-C6-O7-H27 -167°; C4-C5-O8-C9 -90° | 2.01 |